Calculated enthalpies of homolysis (isolated molecules, 298.15 K, machine-learned potential, ±2 kJ/mol)

**CCc1csc(C(N)=O)n1**

| bond | radicals formed | enthalpy of homolysis (kJ/mol) |
| --- | --- | --- |
| C-C | [CH3] (methyl radical) + [CH2]c1csc(C(N)=O)n1 | 331.1 |
| C-H | C[CH]c1csc(C(N)=O)n1 + [H] (hydrogen atom) | 370.3 |
| C-H | [CH2]Cc1csc(C(N)=O)n1 + [H] (hydrogen atom) | 427.0 |
| C-C | CCc1cs[c]n1 + N[C]=O | 429.6 |
| C-N | CCc1csc([C]=O)n1 + [NH2] (amino radical) | 433.0 |
| C-C | [CH2]C (ethyl radical) + NC(=O)c1n[c]cs1 | 444.9 |
| N-H | CCc1csc(C([NH])=O)n1 + [H] (hydrogen atom) | 485.4 |
| C-H | CCc1[c]sc(C(N)=O)n1 + [H] (hydrogen atom) | 495.7 |

**CC(C)c1ccc(Cl)cn1**

| bond | radicals formed | enthalpy of homolysis (kJ/mol) |
| --- | --- | --- |
| C-C | [CH3] (methyl radical) + C[CH]c1ccc(Cl)cn1 | 321.4 |
| C-H | C[C](C)c1ccc(Cl)cn1 + [H] (hydrogen atom) | 360.3 |
| C-Cl | CC(C)c1cc[c]cn1 + [Cl] (chlorine atom) | 405.3 |
| C-C | C[CH]C (isopropyl radical) + Clc1cc[c]nc1 | 413.9 |
| C-H | [CH2]C(C)c1ccc(Cl)cn1 + [H] (hydrogen atom) | 428.4 |
| C-H | CC(C)c1ccc(Cl)[c]n1 + [H] (hydrogen atom) | 451.7 |
| C-H | CC(C)c1[c]cc(Cl)cn1 + [H] (hydrogen atom) | 471.7 |
| C-H | CC(C)c1c[c]c(Cl)cn1 + [H] (hydrogen atom) | 475.4 |

**CC(C)c1cnccc1C=O**

| bond | radicals formed | enthalpy of homolysis (kJ/mol) |
| --- | --- | --- |
| C-C | [CH3] (methyl radical) + C[CH]c1cnccc1C=O | 313.1 |
| C-H | C[C](C)c1cnccc1C=O + [H] (hydrogen atom) | 370.1 |
| C-H | CC(C)c1cnccc1[C]=O + [H] (hydrogen atom) | 375.8 |
| C-C | CC(C)c1[c]ccnc1 + [CH]=O (formyl radical) | 392.9 |
| C-H | [CH2]C(C)c1cnccc1C=O + [H] (hydrogen atom) | 423.7 |
| C-C | C[CH]C (isopropyl radical) + O=Cc1[c]cncc1 | 426.3 |
| C-H | CC(C)c1[c]nccc1C=O + [H] (hydrogen atom) | 444.4 |
| C-H | CC(C)c1cn[c]cc1C=O + [H] (hydrogen atom) | 451.4 |
| C-H | CC(C)c1cnc[c]c1C=O + [H] (hydrogen atom) | 473.8 |

**N#CC1CC(Cl)OC1=O**

| bond | radicals formed | enthalpy of homolysis (kJ/mol) |
| --- | --- | --- |
| C-Cl | N#CC1C[CH]OC1=O + [Cl] (chlorine atom) | 347.3 |
| C-H | N#C[C]1CC(Cl)OC1=O + [H] (hydrogen atom) | 372.6 |
| C-H | N#CC1C[C](Cl)OC1=O + [H] (hydrogen atom) | 412.2 |
| C-H | N#CC1[CH]C(Cl)OC1=O + [H] (hydrogen atom) | 424.0 |
| C-C | [C]#N + O=C1[CH]CC(Cl)O1 | 459.0 |

**COc1ccc2nc(OC)[nH]c2c1**

| bond | radicals formed | enthalpy of homolysis (kJ/mol) |
| --- | --- | --- |
| C-O | COc1ccc2nc([O])[nH]c2c1 + [CH3] (methyl radical) | 230.9 |
| C-O | [CH3] (methyl radical) + COc1nc2ccc([O])cc2[nH]1 | 249.8 |
| N-H | COC1=Nc2ccc(OC)cc2[N]1 + [H] (hydrogen atom) | 369.4 |
| C-H | [CH2]Oc1ccc2nc(OC)[nH]c2c1 + [H] (hydrogen atom) | 405.8 |
| C-H | [CH2]Oc1nc2ccc(OC)cc2[nH]1 + [H] (hydrogen atom) | 416.4 |
| C-O | C[O] (methoxy radical) + COc1nc2cc[c]cc2[nH]1 | 421.9 |
| C-O | COc1ccc2n[c][nH]c2c1 + C[O] (methoxy radical) | 464.9 |
| C-H | COc1[c]cc2nc(OC)[nH]c2c1 + [H] (hydrogen atom) | 472.0 |
| C-H | COc1[c]c2[nH]c(OC)nc2cc1 + [H] (hydrogen atom) | 475.6 |
| C-H | COc1c[c]c2nc(OC)[nH]c2c1 + [H] (hydrogen atom) | 478.4 |

**COC(=O)c1cc2cccc(S)c2[nH]1**

| bond | radicals formed | enthalpy of homolysis (kJ/mol) |
| --- | --- | --- |
| S-H | COC(=O)c1cc2cccc([S])c2[nH]1 + [H] (hydrogen atom) | 321.6 |
| C-O | [CH3] (methyl radical) + [O]C(=O)c1cc2cccc(S)c2[nH]1 | 375.7 |
| C-S | COC(=O)c1cc2ccc[c]c2[nH]1 + [SH] (sulfanyl radical) | 376.7 |
| N-H | COC(=O)C1=Cc2cccc(S)c2[N]1 + [H] (hydrogen atom) | 392.8 |
| C-H | [CH2]OC(=O)c1cc2cccc(S)c2[nH]1 + [H] (hydrogen atom) | 415.3 |
| C-O | C[O] (methoxy radical) + O=[C]c1cc2cccc(S)c2[nH]1 | 423.8 |
| C-H | COC(=O)c1cc2c[c]cc(S)c2[nH]1 + [H] (hydrogen atom) | 473.6 |
| C-H | COC(=O)c1cc2[c]ccc(S)c2[nH]1 + [H] (hydrogen atom) | 474.9 |
| C-H | COC(=O)c1cc2cc[c]c(S)c2[nH]1 + [H] (hydrogen atom) | 476.5 |
| C-C | CO[C]=O + Sc1cccc2c[c][nH]c12 | 486.6 |
| C-H | COC(=O)c1[c]c2cccc(S)c2[nH]1 + [H] (hydrogen atom) | 504.3 |

**C=CCCS(C)=O**

| bond | radicals formed | enthalpy of homolysis (kJ/mol) |
| --- | --- | --- |
| C-S | C=CCC[S]=O + [CH3] (methyl radical) | 227.2 |
| C-S | [CH2]CC=C + C[S]=O | 228.0 |
| C-C | [CH2]C=C (allyl radical) + [CH2]S(C)=O | 314.1 |
| C-H | C=C[CH]CS(C)=O + [H] (hydrogen atom) | 353.2 |
| C-H | C=CC[CH]S(C)=O + [H] (hydrogen atom) | 412.5 |
| C-C | [CH]=C (vinyl radical) + [CH2]CS(C)=O | 413.7 |
| C-H | [CH2]S(=O)CCC=C + [H] (hydrogen atom) | 423.1 |
| C-H | C=[C]CCS(C)=O + [H] (hydrogen atom) | 452.0 |
| C-H | [CH]=CCCS(C)=O + [H] (hydrogen atom) | 463.8 |

**COCC=CCN**

| bond | radicals formed | enthalpy of homolysis (kJ/mol) |
| --- | --- | --- |
| C-O | C[O] (methoxy radical) + [CH2]C=CCN | 294.6 |
| C-N | [CH2]C=CCOC + [NH2] (amino radical) | 297.0 |
| C-H | COCC=C[CH]N + [H] (hydrogen atom) | 322.9 |
| C-H | CO[CH]C=CCN + [H] (hydrogen atom) | 339.2 |
| C-O | [CH3] (methyl radical) + NCC=CC[O] | 350.2 |
| C-C | [CH]=CCOC + [CH2]N | 392.4 |
| C-H | [CH2]OCC=CCN + [H] (hydrogen atom) | 403.4 |
| C-C | [CH2]OC + [CH]=CCN | 406.9 |
| N-H | COCC=CC[NH] + [H] (hydrogen atom) | 420.7 |
| C-H | COCC=[C]CN + [H] (hydrogen atom) | 452.7 |
| C-H | COC[C]=CCN + [H] (hydrogen atom) | 458.8 |